Electron affinities of radicals, calculated (isolated molecules, 298.15 K, from a machine-learned potential, ±2 kJ/mol):

radical                    anion                    electron affinity (kJ/mol)
O=Cc1ccc2c(c1)[N]C=N2      O=Cc1ccc2nc[n-]c2c1      357
O=Cc1ccc2c(c1)[N]C(F)=N2   O=Cc1ccc2nc(F)[n-]c2c1   375
O=Cc1ccc2c(c1)[N]C(Cl)=N2  O=Cc1ccc2nc(Cl)[n-]c2c1  380